Proton affinities (computed, gas phase, 298.15 K, machine-learned potential, ±0.5 kcal/mol)

CCC(=O)CCF

ion formed: atom | proton affinity (kcal/mol)
- CCC(=[OH+])CCF: O | 198.4

CSc1nc(C(C)=O)c[nH]1

- CSc1[nH]cc(C(C)=O)[nH+]1: N | 226.5
- CSc1nc(C(C)=[OH+])c[nH]1: O | 218.6
- C[SH+]c1nc(C(C)=O)c[nH]1: S | 189.3

O=S(=O)(Nc1ncsn1)c1c[nH]nn1

- O=S(=O)(Nc1nsc[nH+]1)c1c[nH]nn1: N | 217.4
- O=S(=O)(Nc1ncsn1)c1c[nH]n[nH+]1: N | 215.5
- O=S(=O)(Nc1ncs[nH+]1)c1c[nH]nn1: N | 215.1
- O=S(=O)(Nc1ncsn1)c1c[nH][nH+]n1: N | 196.0

CC(C)c1cnc(C(N)=O)nc1

- CC(C)c1cnc(C(N)=O)[nH+]c1: N | 225.0
- CC(C)c1cnc(C(N)=[OH+])nc1: O | 223.4

CC(=O)Nc1ncccc1C(=O)O

- CC(=[OH+])Nc1ncccc1C(=O)O: O | 228.9

CC(=O)OC1CC(S)C(=O)O1

- CC(=O)OC1CC(S)C(=[OH+])O1: O | 199.6
- CC(=[OH+])OC1CC(S)C(=O)O1: O | 194.7
- CC(=O)OC1CC([SH2+])C(=O)O1: S | 186.0
- CC(=O)[OH+]C1CC(S)C(=O)O1: O | 182.8

NC(=O)N1CCOC(C=O)C1

- NC(=[OH+])N1CCOC(C=O)C1: O | 213.5
- NC(=O)N1CC[OH+]C(C=O)C1: O | 197.0

NNc1cc[nH]n1

- [NH3+]Nc1cc[nH]n1: N | 215.5
- N[NH2+]c1cc[nH]n1: N | 212.3

Sc1ccc(C2CC2)o1

- [SH2+]c1ccc(C2CC2)o1: S | 188.1

S=C=NCS

- S=C=[NH+]CS: N | 191.1
- SCN=C=[SH+]: S | 186.8
- S=C=NC[SH2+]: S | 179.9

O=C(O)C=C=CC1CC1

- OC(=[OH+])C=C=CC1CC1: O | 202.5

CSc1c[nH]cn1

- CSc1c[nH]c[nH+]1: N | 226.6
- C[SH+]c1c[nH]cn1: S | 205.4